Tautomeric equilibria, calculated (gas phase, 298.15 K, machine-learned potential, ±0.5 kcal/mol)

tautomer A: tautomer B, ΔH (A to B) (kcal/mol), ΔG (A to B) (kcal/mol), B at equilibrium (%)
- NCC=Cc1cccc(C(N)=O)c1: N=C(O)c1cccc(C=CCN)c1, 11.4, 11.7, <1
- NCC=Cc1cccc(O)c1: NCC=CC1=CC=CC(=O)C1, 14.9, 14.6, <1